Calculated geometry (gas phase, Å, at the energy minimum)

27
C11H14BrN
C -1.304 -0.352 -0.486
C -2.835 0.917 -1.872
C 0.495 0.481 1.088
N 2.566 -0.543 0.825
C -2.554 0.092 -2.957
H 1.012 1.107 3.144
H 0.060 1.478 1.016
C -1.036 -1.174 -1.579
H -3.036 0.264 -3.909
H -1.328 -0.502 1.644
H 0.747 -0.623 2.948
H -1.433 -1.604 -3.644
H 3.180 1.010 2.137
C 1.663 0.360 0.102
H -2.441 1.338 0.193
H -3.539 1.731 -1.978
H -0.338 -1.995 -1.466
C -1.654 -0.956 -2.807
Br 4.267 -0.585 0.007
H 1.387 -0.068 -0.859
C -0.603 -0.555 0.828
C 1.162 0.265 2.473
C 2.644 0.054 2.163
H -0.154 -1.550 0.860
H 2.133 1.337 -0.066
H 3.154 -0.620 2.846
C -2.214 0.694 -0.649

Structure: BrN1CC[C@H](Cc2ccccc2)C1